Electron affinities of radicals, computed (isolated molecules, 298.15 K, from a machine-learned potential, ±0.6 kcal/mol):

radical                       anion                          electron affinity (kcal/mol)
C=C([O])C[N+](=O)[O-]         C=C([O-])C[N+](=O)[O-]         58.7
C=CC(CC[O])OC=COC(C)=O        C=CC(CC[O-])OC=COC(C)=O        56.5
[CH2]C(=O)OC=COC(C=C)CCO      C=CC(CCO)OC=COC([CH2-])=O      53.4
C[N]C1CSC(OCc2ccncc2)C1       C[N-]C1CSC(OCc2ccncc2)C1       29.7
N#Cc1ccc2cc([N]O)ccc2c1Cl     N#Cc1ccc2cc([N-]O)ccc2c1Cl     55.9
N#Cc1ccc2cc(N[O])ccc2c1Cl     N#Cc1ccc2cc(N[O-])ccc2c1Cl     48.1
COC[N]C(C(=O)O)c1ccc(C#N)cc1  COC[N-]C(C(=O)O)c1ccc(C#N)cc1  59.8
COCN[C](C(=O)O)c1ccc(C#N)cc1  COCN[C-](C(=O)O)c1ccc(C#N)cc1  54.9